**Reaction energies, calculated (isolated molecules, 298.15 K, ±0.9 kcal/mol)**

reaction: heat of reaction (kcal/mol) | ΔG (kcal/mol) | log10 K
- NS(=O)(=O)c1cc(C(F)(F)F)ncc1C(O)=NO + methane (C) → Cc1cnc(C(F)(F)F)cc1S(N)(=O)=O + OC=NO: 4.0 | 1.2 | -0.9
- NS(=O)(=O)c1cc2nnoc2cn1 + chlorine (ClCl) → NS(=O)(=O)c1cc2nnoc2c(Cl)n1 + hydrogen chloride (Cl): -27.3 | -27.0 | 19.8